## Calculated effects of one substituent (gas phase)

### Length of the C=O bond

substituent: molecule | length of the C=O bond (Å)
hydroxy: CN(CO)C(=O)CC(=O)O | 1.219
nitro: CN(C[N+](=O)[O-])C(=O)CC(=O)O | 1.226
bromo: CN(CBr)C(=O)CC(=O)O | 1.226
fluoro: CN(CF)C(=O)CC(=O)O | 1.227
chloro: CN(CCl)C(=O)CC(=O)O | 1.227
acetoxy: CC(=O)OCN(C)C(=O)CC(=O)O | 1.230
trifluoromethyl: CN(CC(F)(F)F)C(=O)CC(=O)O | 1.230
cyano: CN(CC#N)C(=O)CC(=O)O | 1.230
acetamido: CC(=O)NCN(C)C(=O)CC(=O)O | 1.231
carboxy: CN(CC(=O)O)C(=O)CC(=O)O | 1.232
formyl: CN(CC=O)C(=O)CC(=O)O | 1.233
methoxycarbonyl: COC(=O)CN(C)C(=O)CC(=O)O | 1.233
ethynyl: C#CCN(C)C(=O)CC(=O)O | 1.233
methoxy: COCN(C)C(=O)CC(=O)O | 1.233
acetyl: CC(=O)CN(C)C(=O)CC(=O)O | 1.234
methylsulfonyl: CN(CS(C)(=O)=O)C(=O)CC(=O)O | 1.234
dimethylamino: CN(C)CN(C)C(=O)CC(=O)O | 1.235
vinyl: C=CCN(C)C(=O)CC(=O)O | 1.235
mercapto: CN(CS)C(=O)CC(=O)O | 1.235
H: CN(C)C(=O)CC(=O)O | 1.235
methylthio: CSCN(C)C(=O)CC(=O)O | 1.235
tert-butyl: CN(CC(C)(C)C)C(=O)CC(=O)O | 1.236
ethyl: CCCN(C)C(=O)CC(=O)O | 1.236
methyl: CCN(C)C(=O)CC(=O)O | 1.236
aminomethyl: CN(CCN)C(=O)CC(=O)O | 1.236
benzyl: CN(CCc1ccccc1)C(=O)CC(=O)O | 1.236
cyclopropyl: CN(CC1CC1)C(=O)CC(=O)O | 1.237
isopropyl: CC(C)CN(C)C(=O)CC(=O)O | 1.237
amino: CN(CN)C(=O)CC(=O)O | 1.237
phenyl: CN(Cc1ccccc1)C(=O)CC(=O)O | 1.237
hydroxymethyl: CN(CCO)C(=O)CC(=O)O | 1.239
carbamoyl: CN(CC(N)=O)C(=O)CC(=O)O | 1.242

### Length of the N:N bond

substituent: molecule | length of the N:N bond (Å)
carboxy: O=C(O)c1cc(S)n[nH]1 | 1.338
methoxycarbonyl: COC(=O)c1cc(S)n[nH]1 | 1.339
carbamoyl: NC(=O)c1cc(S)n[nH]1 | 1.340
trifluoromethyl: FC(F)(F)c1cc(S)n[nH]1 | 1.343
mercapto: Sc1cc(S)[nH]n1 | 1.344
H: Sc1cc[nH]n1 | 1.349
propargyl: C#CCc1cc(S)n[nH]1 | 1.350
vinyl: C=Cc1cc(S)n[nH]1 | 1.350
phenyl: Sc1cc(-c2ccccc2)[nH]n1 | 1.350
hydroxymethyl: OCc1cc(S)n[nH]1 | 1.351
bromo: Sc1cc(Br)[nH]n1 | 1.352
tert-butyl: CC(C)(C)c1cc(S)n[nH]1 | 1.353
acetamido: CC(=O)Nc1cc(S)n[nH]1 | 1.355
fluoro: Fc1cc(S)n[nH]1 | 1.359